**Calculated bond dissociation enthalpies of CS(=O)C(C)(N)O (gas phase, 298.15 K, some bonds left out, ±1.8 kJ/mol)**

bond	radicals formed	bond dissociation enthalpy (kJ/mol)
C-S	C[S]=O + C[C](N)O	224
C-S	methyl radical, [CH3] + CC(N)(O)[S]=O	236
C-C	CS(=O)[C](N)O + methyl radical, [CH3]	360
C-N	C[C](O)S(C)=O + amino radical, [NH2]	362
C-O	C[C](N)S(C)=O + hydroxyl radical, [OH]	393
C-H	[CH2]C(N)(O)S(C)=O + hydrogen atom, [H]	423
C-H	[CH2]S(=O)C(C)(N)O + hydrogen atom, [H]	423